Bonds broken and formed, calculated (isolated molecules, 298.15 K, bond dissociation enthalpies in kcal/mol, machine-learned potential, ±0.5 kcal/mol)

O=CCCB(O)O + hydrogen peroxide (OO) → O=CCO + OCB(O)O: ΔH -46.7 kcal/mol
  broken: C-C in O=CCCB(O)O 80.9, O-O in hydrogen peroxide (OO) 50.1
  formed: C-O in O=CCO 88.3, C-O in OCB(O)O 89.4

O=CCCBr + chlorine (ClCl) → ClCCBr + O=CCl: ΔH -26.3 kcal/mol
  broken: C-C in O=CCCBr 80.8, Cl-Cl in chlorine (ClCl) 57.8
  formed: C-Cl in ClCCBr 82.0, C-Cl in O=CCl 82.9